Calculated forces (±0.00018 hartree/bohr), one bond to hydrogen stretched or pressed. Atoms in the order of the SMILES, hydrogens last

molecule,bond,relaxed length (bohr),length (bohr),"force on H, away from its neighbour (hartree/bohr)",energy above the relaxed shape (hartree)
N#Cc1ccc([C@@H]2O[C@@H]2c2ccco2)cc1,C4–H17,2.040,1.795,0.1310,0.0141
CC#CC/C(=N\CC(=O)O)OC,O10–H20,1.841,2.026,-0.0591,0.0061
N#Cc1ccc(CCCCO)cc1,C12–H25,2.045,1.880,0.0760,0.0057
CC(=O)CC(=C=O)c1ccc([N+](=O)[O-])cc1,C4–H21,2.066,1.819,0.1213,0.0132
O=C(Br)Cc1cccs1,C4–H11,2.057,2.264,-0.0516,0.0059
COc1ccc(/C=C(\C)P(C)C)cc1,C7–H20,2.053,2.463,-0.0780,0.0197